Distorted molecules, calculated positions (Å) and forces (eV/Å, ±0.009). Atoms in the order of the SMILES, hydrogens last

# C=C[C@@H](COC)N/C=C\C

Energy above the relaxed shape: 0.388 eV

atom x y z Fx Fy Fz
C1 2.709 0.805 -1.766 -2.429 -0.602 0.355
C2 2.170 -0.005 -0.843 0.699 -0.499 0.477
C3 0.688 -0.249 -0.637 1.222 0.763 -0.530
C4 0.382 -1.666 -1.026 -1.576 -0.210 -0.905
O5 -0.961 -2.053 -0.734 -0.447 0.217 0.451
C6 -1.954 -1.408 -1.523 1.147 0.686 -0.277
N7 0.348 -0.046 0.736 -1.547 -0.389 1.414
C8 0.334 1.266 1.254 1.460 -1.092 -1.858
C9 -0.489 1.775 2.136 -1.485 -0.041 1.215
C10 -1.661 0.991 2.751 1.620 2.436 2.271
H11 2.038 1.340 -2.451 0.549 -0.062 0.260
H12 3.742 0.852 -1.856 1.594 0.351 -0.333
H13 2.838 -0.589 -0.153 -0.687 0.635 -0.682
H14 0.175 0.444 -1.297 -0.363 0.191 -0.291
H15 0.966 -2.333 -0.442 0.696 -0.603 0.349
H16 0.518 -1.836 -2.107 0.435 0.207 0.303
H17 -2.008 -0.315 -1.341 0.109 -0.444 0.054
H18 -2.914 -1.828 -1.287 -0.206 -0.363 0.037
H19 -1.685 -1.547 -2.580 -0.384 -0.010 0.071
H20 -0.501 -0.579 0.983 0.762 0.379 -0.234
H21 1.159 1.825 0.836 0.025 0.346 0.175
H22 -0.259 2.774 2.488 -0.241 -0.083 0.048
H23 -2.009 0.252 2.107 -0.871 -1.166 -1.048
H24 -2.448 1.723 3.069 0.447 -0.901 -0.471
H25 -1.280 0.512 3.697 -0.528 0.255 -0.848

Bond to hydrogen, length, relaxed length, force on H away from its neighbour:
C1–H11 1.098 1.083 -0.528
C1–H12 1.038 1.080 1.631
C2–H13 1.124 1.085 -1.157
C3–H14 1.086 1.099 0.470
C4–H15 1.062 1.090 0.954
C4–H16 1.103 1.095 -0.275
C6–H17 1.109 1.094 -0.434
C6–H18 1.074 1.086 0.334
C6–H19 1.100 1.094 -0.161
N7–H20 1.032 1.011 -0.878
C8–H21 1.081 1.082 0.130
C9–H22 1.084 1.079 -0.112
C10–H23 1.040 1.091 1.769
C10–H24 1.121 1.089 -1.036
C10–H25 1.127 1.092 -0.999

# C=C(/C=C\c1ccc(F)cc1)c1ccccc1

Energy above the relaxed shape: 11.353 eV

atom x y z Fx Fy Fz
C1 -1.576 -1.239 2.808 -5.380 -6.231 5.930
C2 -0.721 -0.674 2.131 6.545 6.557 -7.096
C3 0.810 -0.448 2.421 -9.121 -3.579 7.139
C4 1.724 -0.292 1.605 7.463 2.485 -2.197
C5 1.801 -0.134 0.156 -7.122 -8.447 3.434
C6 2.644 0.681 -0.268 5.625 6.759 -1.038
C7 2.729 0.982 -1.515 0.482 -1.646 -12.904
C8 1.997 -0.113 -2.539 7.543 11.571 -2.976
F9 2.074 0.206 -3.944 -0.239 -1.236 3.018
C10 1.200 -0.870 -1.977 -6.491 -8.394 -9.500
C11 1.032 -1.048 -0.769 1.223 -0.449 13.260
C12 -1.227 0.086 0.756 -0.864 -7.326 4.180
C13 -2.114 -0.892 0.132 5.055 17.432 -5.522
C14 -2.688 -0.131 -0.957 -1.590 -1.454 -5.048
C15 -2.283 1.144 -1.525 0.065 0.832 2.620
C16 -1.415 1.939 -0.661 -1.179 -2.072 -1.739
C17 -0.858 1.340 0.435 0.506 0.085 1.732
H18 -2.692 -1.340 2.547 1.994 0.372 0.465
H19 -1.196 -1.965 3.667 -1.056 1.748 -1.399
H20 0.882 -0.686 3.581 0.766 1.094 -2.396
H21 2.686 0.071 2.179 -1.284 -1.112 -1.493
H22 3.291 1.453 0.086 0.151 -0.122 2.772
H23 3.471 1.736 -2.195 -2.132 -2.024 2.617
H24 0.612 -1.729 -2.669 1.503 2.417 1.316
H25 0.664 -2.022 -0.327 -0.117 1.736 -0.474
H26 -2.537 -1.653 0.265 -5.010 -11.419 3.113
H27 -3.473 -0.649 -1.853 2.035 0.987 3.111
H28 -2.807 1.646 -2.413 0.911 -1.175 1.463
H29 -1.150 2.918 -0.852 0.281 1.924 -0.803
H30 -0.200 1.701 1.274 -0.561 0.688 -1.581

Bond to hydrogen, length, relaxed length, force on H away from its neighbour:
C1–H18 1.151 1.081 -2.072
C1–H19 1.187 1.082 -2.419
C3–H20 1.186 1.085 -2.516
C4–H21 1.178 1.084 -2.119
C6–H22 1.068 1.082 0.922
C7–H23 1.258 1.080 -3.887
C10–H24 1.250 1.080 -3.097
C11–H25 1.131 1.080 -1.642
C13–H26 0.881 1.082 12.743
C14–H27 1.299 1.081 -3.769
C15–H28 1.147 1.080 -2.063
C16–H29 1.032 1.081 2.046
C17–H30 1.126 1.081 -1.286

# C#CC[C@@H]1CC[C@H](B(O)O)C1

Energy above the relaxed shape: 1.860 eV

atom x y z Fx Fy Fz
C1 -3.461 1.966 -2.134 3.510 -4.167 5.361
C2 -2.881 1.250 -1.218 -3.864 4.695 -6.839
C3 -2.307 0.331 -0.321 1.502 0.729 1.846
C4 -0.807 0.595 -0.064 -1.495 3.595 0.756
C5 0.010 0.496 -1.275 1.334 -3.790 -3.234
C6 1.299 -0.239 -0.710 2.744 3.183 -3.034
C7 1.286 -0.067 0.773 2.119 0.349 1.078
B8 2.258 -1.150 1.492 0.667 6.182 -0.160
O9 3.398 -0.669 2.073 0.745 -0.669 0.419
O10 2.010 -2.379 1.628 -2.378 -5.645 -0.280
C11 -0.164 -0.192 1.049 -1.722 -2.004 -0.255
H12 -3.771 2.622 -2.891 -0.298 0.407 -0.357
H13 -2.839 0.478 0.586 -0.423 -0.063 1.232
H14 -2.459 -0.678 -0.576 -0.117 -1.349 -0.732
H15 -0.624 1.704 0.177 -0.950 -1.238 0.335
H16 0.237 1.388 -1.903 -0.298 -0.463 1.006
H17 -0.448 -0.281 -2.050 0.612 1.561 1.378
H18 2.253 0.290 -1.232 -1.866 -1.293 1.326
H19 1.384 -1.255 -1.014 -0.334 -0.920 -0.247
H20 1.655 0.979 1.026 -0.508 -1.156 -0.160
H21 3.872 -1.409 2.512 -0.374 0.852 -0.451
H22 1.156 -2.636 1.226 0.850 0.038 0.461
H23 -0.499 0.096 2.048 -0.013 -0.086 -0.142
H24 -0.510 -1.282 0.833 0.561 1.251 0.695

Bond to hydrogen, length, relaxed length, force on H away from its neighbour:
C1–H12 1.049 1.062 0.600
C3–H13 1.062 1.091 1.256
C3–H14 1.052 1.093 1.489
C4–H15 1.150 1.093 -1.275
C5–H16 1.114 1.088 -0.998
C5–H17 1.189 1.091 -2.154
C6–H18 1.209 1.089 -2.610
C6–H19 1.064 1.093 0.922
C7–H20 1.138 1.094 -1.263
O9–H21 0.982 0.960 -1.024
O10–H22 0.978 0.957 -0.941
C11–H23 1.092 1.090 -0.149
C11–H24 1.164 1.098 -1.467

# CC(C)(C)C1=CCCS1(=O)=O

Energy above the relaxed shape: 0.161 eV

atom x y z Fx Fy Fz
C1 -0.283 2.244 -0.590 0.023 -0.008 0.000
C2 -0.808 0.817 -0.449 -0.102 0.108 -0.031
C3 -2.027 0.817 0.480 -0.010 0.005 0.032
C4 -1.222 0.294 -1.830 -1.684 1.366 -0.837
C5 0.272 -0.072 0.118 0.023 -0.033 -0.031
C6 1.574 0.166 0.290 -0.022 0.024 -0.011
C7 2.409 -0.927 0.907 -0.003 0.001 0.045
C8 1.600 -2.216 0.803 -0.016 -0.012 0.009
S9 -0.104 -1.686 0.757 0.026 0.022 0.044
O10 -0.591 -1.554 2.102 0.001 -0.006 -0.014
O11 -0.860 -2.466 -0.181 -0.020 -0.013 -0.023
H12 0.561 2.292 -1.279 -0.005 0.002 -0.002
H13 -1.073 2.880 -0.987 -0.010 -0.003 -0.004
H14 0.029 2.649 0.373 0.003 -0.001 0.014
H15 -1.759 1.155 1.481 -0.001 -0.006 -0.013
H16 -2.784 1.489 0.075 0.008 -0.002 -0.006
H17 -2.465 -0.176 0.566 0.006 0.001 -0.003
H18 -2.082 1.001 -2.280 1.888 -1.562 0.971
H19 -0.374 0.306 -2.515 -0.048 0.066 -0.054
H20 -1.601 -0.723 -1.767 -0.075 0.059 -0.036
H21 2.027 1.115 0.037 0.002 -0.008 0.000
H22 2.622 -0.682 1.949 -0.001 -0.004 -0.019
H23 3.364 -1.026 0.396 0.014 0.002 -0.013
H24 1.711 -2.897 1.642 0.002 0.011 -0.011
H25 1.787 -2.733 -0.135 0.000 -0.008 -0.006

Bond to hydrogen, length, relaxed length, force on H away from its neighbour:
C1–H12 1.091 1.091 -0.003
C1–H13 1.089 1.089 0.007
C1–H14 1.090 1.090 0.013
C3–H15 1.090 1.090 -0.014
C3–H16 1.090 1.090 -0.005
C3–H17 1.089 1.089 -0.004
C4–H18 1.201 1.091 -2.636
C4–H19 1.090 1.090 -0.003
C4–H20 1.087 1.087 -0.031
C6–H21 1.082 1.082 -0.006
C7–H22 1.091 1.091 -0.019
C7–H23 1.088 1.088 0.018
C8–H24 1.086 1.086 -0.015
C8–H25 1.087 1.087 0.009

# CO/C(Cc1ccccc1)=N\CC(F)(F)F

Energy above the relaxed shape: 0.294 eV

atom x y z Fx Fy Fz
C1 0.041 -1.483 2.106 0.002 0.001 0.001
O2 -0.385 -1.733 0.769 -0.067 0.057 -0.077
C3 0.303 -1.190 -0.266 -0.034 -0.030 -0.007
C4 1.429 -0.234 -0.001 0.101 -0.093 0.026
C5 0.939 1.133 0.428 -0.031 -0.030 -0.043
C6 1.522 1.793 1.507 -0.007 0.001 0.018
C7 1.086 3.060 1.883 0.025 -0.007 -0.003
C8 0.059 3.678 1.179 -0.036 0.030 0.002
C9 -0.527 3.026 0.099 0.023 -0.015 -0.005
C10 -0.089 1.761 -0.276 -0.009 0.023 0.021
N11 -0.036 -1.452 -1.460 0.409 1.091 -0.109
C12 -1.187 -2.237 -1.667 1.228 -4.567 1.596
C13 -1.499 -2.441 -3.095 -0.258 0.574 -0.771
F14 -1.836 -1.259 -3.619 -0.172 0.233 -0.577
F15 -0.486 -2.926 -3.815 -0.059 -0.010 0.205
F16 -2.544 -3.266 -3.271 0.167 0.055 0.183
H17 -0.691 -1.974 2.738 -0.005 -0.005 0.007
H18 1.022 -1.918 2.290 0.007 -0.005 -0.003
H19 0.058 -0.418 2.324 -0.002 0.014 0.005
H20 1.977 -0.154 -0.938 -0.002 -0.005 0.004
H21 2.110 -0.633 0.751 0.010 0.020 0.003
H22 2.321 1.314 2.059 0.003 -0.003 -0.006
H23 1.547 3.560 2.723 -0.006 -0.001 -0.003
H24 -0.284 4.661 1.471 0.011 -0.018 -0.007
H25 -1.322 3.503 -0.455 -0.004 0.000 0.004
H26 -0.541 1.255 -1.119 0.004 -0.001 -0.002
H27 -2.059 -1.980 -1.114 -0.771 0.648 0.265
H28 -0.954 -3.345 -1.270 -0.525 2.038 -0.727

Bond to hydrogen, length, relaxed length, force on H away from its neighbour:
C1–H17 1.085 1.085 0.010
C1–H18 1.089 1.089 0.008
C1–H19 1.087 1.087 0.015
C4–H20 1.088 1.088 -0.005
C4–H21 1.090 1.090 0.001
C6–H22 1.083 1.083 0.000
C7–H23 1.081 1.081 -0.005
C8–H24 1.081 1.081 -0.022
C9–H25 1.080 1.080 0.001
C10–H26 1.082 1.082 0.000
C12–H27 1.064 1.092 0.926
C12–H28 1.200 1.090 -2.225

# C=CC[C@@H](C=C)N/C=C\CCl

Energy above the relaxed shape: 2.871 eV

atom x y z Fx Fy Fz
C1 -0.434 -1.688 2.642 3.402 -3.342 -0.945
C2 -0.567 -2.010 1.341 0.760 -0.731 0.446
C3 -1.496 -1.355 0.438 5.746 9.926 4.204
C4 -0.691 -0.385 -0.747 -1.849 -4.446 0.898
C5 -1.719 0.282 -1.567 1.181 -2.962 -5.075
C6 -1.922 -0.069 -2.927 5.066 -2.394 6.271
N7 0.192 0.444 -0.103 2.545 2.177 0.980
C8 1.060 1.228 -0.941 -2.599 -2.318 4.572
C9 2.014 1.927 -0.417 2.952 0.754 1.809
C10 2.498 1.912 1.064 -3.723 0.205 -1.612
Cl11 3.079 0.382 1.635 0.430 -1.097 0.313
H12 -0.908 -0.877 3.030 -1.495 1.938 1.290
H13 0.372 -2.251 3.262 -1.658 1.213 -1.007
H14 0.073 -2.782 0.870 -0.432 0.313 0.587
H15 -2.071 -1.850 -0.054 -6.486 -6.325 -5.674
H16 -2.119 -0.543 0.963 0.800 -1.240 -0.340
H17 -0.211 -1.200 -1.340 -0.019 0.506 -0.083
H18 -2.256 1.014 -1.131 -1.830 2.428 1.377
H19 -2.636 0.325 -3.463 -3.544 1.986 -2.871
H20 -1.256 -0.903 -3.304 -1.030 1.209 0.170
H21 0.616 0.145 0.800 -0.646 0.016 -1.256
H22 0.686 1.276 -1.871 -0.601 0.322 -3.396
H23 2.624 2.428 -1.109 0.797 0.913 -0.562
H24 1.595 2.181 1.676 0.919 -0.250 -0.297
H25 3.234 2.627 1.215 1.312 1.199 0.200

Bond to hydrogen, length, relaxed length, force on H away from its neighbour:
C1–H12 1.016 1.082 2.736
C1–H13 1.162 1.079 -2.274
C2–H14 1.108 1.086 -0.717
C3–H15 0.904 1.091 10.674
C3–H16 1.150 1.091 -1.464
C4–H17 1.116 1.100 -0.333
C5–H18 1.007 1.085 3.337
C6–H19 0.976 1.080 4.972
C6–H20 1.132 1.083 -1.553
N7–H21 1.041 1.012 -1.357
C8–H22 1.004 1.082 3.387
C9–H23 1.050 1.079 1.269
C10–H24 1.124 1.088 -0.960
C10–H25 1.037 1.082 1.787